Reaction enthalpies from bond strengths (computed, gas phase, 298.15 K, bond dissociation enthalpies in kJ/mol, ±2 kJ/mol)

C#Cc1ccc(C=C)cc1CC + hydrogen chloride (Cl) -> C#Cc1ccc(C=C)c(Cl)c1CC + hydrogen ([H][H]); broken C-H in C#Cc1ccc(C=C)cc1CC 469.2, Cl-H in hydrogen chloride (Cl) 431.1; formed C-Cl in C#Cc1ccc(C=C)c(Cl)c1CC 398.0, H-H in hydrogen ([H][H]) 435.4; ΔH 900.3 - 833.4 = 66.9 kJ/mol

CCCCCCC(=O)OC + water (O) -> COC(=O)CCCCO + ethane (CC); broken C-C in CCCCCCC(=O)OC 369.4, O-H in water (O) 496.4; formed C-O in COC(=O)CCCCO 393.8, C-H in ethane (CC) 422.8; ΔH 865.8 - 816.6 = 49.2 kJ/mol

CC(CC(F)(F)F)[N+](=O)[O-] + ammonia (N) -> N[N+](=O)[O-] + CCCC(F)(F)F; broken N-C in CC(CC(F)(F)F)[N+](=O)[O-] 249.6, N-H in ammonia (N) 448.6; formed N-N in N[N+](=O)[O-] 215.4, C-H in CCCC(F)(F)F 416.3; ΔH 698.2 - 631.7 = 66.5 kJ/mol